Molecules relaxed and distorted, calculated positions (Å). Atoms in the order of the SMILES, hydrogens last

NCCOCOCO:

Relaxed:
atom x y z
N1 1.400 -1.118 0.269
C2 0.258 -1.296 1.169
C3 -1.050 -1.282 0.389
O4 -1.146 -0.257 -0.575
C5 -1.258 1.043 -0.023
O6 -0.873 1.975 -0.966
C7 0.464 1.801 -1.428
O8 1.387 1.672 -0.403
H9 2.261 -1.373 0.735
H10 1.310 -1.722 -0.539
H11 0.285 -2.241 1.722
H12 0.285 -0.494 1.906
H13 -1.142 -2.210 -0.176
H14 -1.886 -1.242 1.096
H15 -2.299 1.260 0.221
H16 -0.637 1.117 0.873
H17 0.675 2.711 -1.981
H18 0.493 0.932 -2.088
H19 1.473 0.721 -0.199

7.942 eV higher:
atom x y z
N1 1.367 -1.160 0.343
C2 0.273 -1.404 1.100
C3 -1.138 -1.402 0.408
O4 -1.099 -0.282 -0.598
C5 -1.305 1.125 -0.157
O6 -0.936 1.865 -0.855
C7 0.345 1.800 -1.476
O8 1.592 1.603 -0.167
H9 2.277 -1.332 0.718
H10 1.237 -1.734 -0.434
H11 0.301 -2.345 1.903
H12 0.284 -0.605 1.880
H13 -1.351 -2.229 -0.112
H14 -2.058 -1.385 1.030
H15 -2.424 1.397 0.138
H16 -0.642 1.094 0.882
H17 0.670 2.739 -1.903
H18 0.485 1.055 -2.067
H19 1.557 0.832 -0.029

Cc1ccc(-c2ccc(C(F)F)cc2)cc1:

Relaxed:
atom x y z
C1 -4.683 -1.840 -0.616
C2 -3.289 -1.305 -0.449
C3 -2.384 -1.923 0.413
C4 -1.102 -1.419 0.590
C5 -0.682 -0.277 -0.096
C6 0.683 0.259 0.086
C7 1.289 0.260 1.346
C8 2.569 0.767 1.520
C9 3.267 1.288 0.434
C10 4.665 1.794 0.626
F11 4.772 2.457 1.809
F12 5.002 2.666 -0.359
C13 2.678 1.291 -0.826
C14 1.396 0.783 -0.994
C15 -1.586 0.341 -0.962
C16 -2.867 -0.167 -1.134
H17 -5.329 -1.498 0.193
H18 -5.121 -1.506 -1.555
H19 -4.688 -2.928 -0.604
H20 -2.683 -2.818 0.945
H21 -0.412 -1.932 1.247
H22 0.743 -0.116 2.200
H23 3.018 0.780 2.503
H24 5.417 1.004 0.631
H25 3.218 1.692 -1.671
H26 0.952 0.774 -1.979
H27 -1.291 1.237 -1.490
H28 -3.551 0.333 -1.807

1.443 eV higher:
atom x y z
C1 -4.683 -1.840 -0.616
C2 -3.289 -1.305 -0.449
C3 -2.384 -1.923 0.413
C4 -1.102 -1.419 0.590
C5 -0.682 -0.277 -0.096
C6 0.683 0.259 0.086
C7 1.289 0.260 1.346
C8 2.569 0.767 1.520
C9 3.267 1.288 0.434
C10 4.665 1.794 0.626
F11 4.772 2.457 1.809
F12 5.103 2.928 -0.654
C13 2.678 1.291 -0.826
C14 1.396 0.783 -0.994
C15 -1.586 0.341 -0.962
C16 -2.867 -0.167 -1.134
H17 -5.329 -1.498 0.193
H18 -5.121 -1.506 -1.555
H19 -4.688 -2.928 -0.604
H20 -2.683 -2.818 0.945
H21 -0.412 -1.932 1.247
H22 0.743 -0.116 2.200
H23 3.018 0.780 2.503
H24 5.417 1.004 0.631
H25 3.218 1.692 -1.671
H26 0.952 0.774 -1.979
H27 -1.291 1.237 -1.490
H28 -3.551 0.333 -1.807

O=C(/C=C\F)CC1CC1:

Relaxed:
atom x y z
O1 1.997 0.062 -0.894
C2 0.922 0.625 -0.834
C3 0.604 1.648 -1.860
C4 -0.495 2.388 -1.984
F5 -1.538 2.314 -1.152
C6 -0.081 0.320 0.257
C7 0.365 -0.787 1.164
C8 -0.670 -1.538 1.951
C9 0.036 -2.202 0.799
H10 1.376 1.808 -2.598
H11 -0.650 3.118 -2.764
H12 -1.037 0.072 -0.210
H13 -0.263 1.245 0.810
H14 1.322 -0.633 1.642
H15 -0.418 -1.855 2.951
H16 -1.704 -1.257 1.811
H17 0.764 -2.967 1.021
H18 -0.528 -2.362 -0.108

1.421 eV higher:
atom x y z
O1 2.048 0.043 -0.885
C2 0.920 0.603 -0.812
C3 0.553 1.594 -1.802
C4 -0.442 2.448 -2.049
F5 -1.511 2.352 -1.176
C6 -0.095 0.258 0.320
C7 0.342 -0.846 1.045
C8 -0.666 -1.523 1.977
C9 0.045 -2.206 0.843
H10 1.390 1.832 -2.564
H11 -0.635 3.144 -2.735
H12 -1.043 0.070 -0.236
H13 -0.297 1.217 0.842
H14 1.347 -0.531 1.625
H15 -0.350 -1.783 2.970
H16 -1.705 -1.324 1.871
H17 0.794 -2.942 1.028
H18 -0.516 -2.364 -0.125

O=[N+]([O-])c1cccc(CF)c1:

1.964 eV higher:
atom x y z
O1 0.780 1.791 3.093
N2 -0.229 1.629 2.043
O3 -1.119 2.266 2.166
C4 0.221 0.690 1.146
C5 1.404 -0.033 1.192
C6 1.653 -0.937 0.170
C7 0.739 -1.105 -0.867
C8 -0.441 -0.369 -0.890
C9 -1.446 -0.526 -1.995
F10 -1.019 -1.458 -2.920
C11 -0.706 0.541 0.131
H12 2.094 0.119 2.006
H13 2.567 -1.513 0.179
H14 0.938 -1.807 -1.662
H15 -1.592 0.418 -2.519
H16 -2.405 -0.864 -1.601
H17 -1.610 1.131 0.149

Relaxed:
atom x y z
O1 0.780 1.791 3.093
N2 -0.061 1.656 2.218
O3 -1.119 2.266 2.166
C4 0.221 0.690 1.146
C5 1.404 -0.033 1.192
C6 1.653 -0.937 0.170
C7 0.739 -1.105 -0.867
C8 -0.441 -0.369 -0.890
C9 -1.446 -0.526 -1.995
F10 -1.019 -1.458 -2.920
C11 -0.706 0.541 0.131
H12 2.094 0.119 2.006
H13 2.567 -1.513 0.179
H14 0.938 -1.807 -1.662
H15 -1.592 0.418 -2.519
H16 -2.405 -0.864 -1.601
H17 -1.610 1.131 0.149